**Computed bonds broken and formed (isolated molecules, 298.15 K, bond dissociation enthalpies in kJ/mol, machine-learned potential, ±2 kJ/mol)**

C1CC(C2CCC2)C1 + Br → BrC1(C2CCC2)CCC1 + [H][H]: ΔH 35.5 kJ/mol
  broken: C-H in C1CC(C2CCC2)C1 408.1, Br-H in Br 364.7
  formed: C-Br in BrC1(C2CCC2)CCC1 301.9, H-H in [H][H] 435.4

C[Si](C)(C)OC=CF + N → C[Si](C)(C)N + OC=CF: ΔH 45.7 kJ/mol
  broken: Si-O in C[Si](C)(C)OC=CF 403.7, N-H in N 448.6
  formed: Si-N in C[Si](C)(C)N 458.6, O-H in OC=CF 348.0